## Conformers, calculated (isolated molecules, atoms numbered as in the SMILES, hydrogens last, ±0.4 kJ/mol)

### CC(=O)N[C@H](C)CCO

conformer	shape	relative energy (kJ/mol)
1	C1-C2-N4-C5 179°; C2-N4-C5-C6 -144°; N4-C5-C7-C8 -59°; C5-C7-C8-O9 -59°; C7-C8-O9-H22 80°; hydrogen bond O9-H···O3 1.92 Å	0.00
2	C1-C2-N4-C5 179°; C2-N4-C5-C6 -143°; N4-C5-C7-C8 -82°; C5-C7-C8-O9 68°; C7-C8-O9-H22 -77°; hydrogen bond O9-H···O3 1.88 Å	10.55
3	C1-C2-N4-C5 177°; C2-N4-C5-C6 -81°; N4-C5-C7-C8 71°; C5-C7-C8-O9 -61°; C7-C8-O9-H22 -179°; hydrogen bond N4-H···O9 2.09 Å	14.71
4	C1-C2-N4-C5 -173°; C2-N4-C5-C6 -76°; N4-C5-C7-C8 -55°; C5-C7-C8-O9 79°; C7-C8-O9-H22 -178°; hydrogen bond N4-H···O9 2.09 Å	16.37
5	C1-C2-N4-C5 173°; C2-N4-C5-C6 -82°; N4-C5-C7-C8 -64°; C5-C7-C8-O9 178°; C7-C8-O9-H22 65°	24.45

### CC(=O)N[C@H](C)CS(C)(=O)=O

conformer	shape	relative energy (kJ/mol)
1	C1-C2-N4-C5 180°; C2-N4-C5-C6 -164°; N4-C5-C7-S8 -149°; C5-C7-S8-C9 77°	0.00
2	C1-C2-N4-C5 -174°; C2-N4-C5-C6 -160°; N4-C5-C7-S8 71°; C5-C7-S8-C9 -160°	0.88
3	C1-C2-N4-C5 -173°; C2-N4-C5-C6 -79°; N4-C5-C7-S8 -51°; C5-C7-S8-C9 -49°; hydrogen bond N4-H···O11 2.11 Å	1.82
4	C1-C2-N4-C5 173°; C2-N4-C5-C6 -91°; N4-C5-C7-S8 69°; C5-C7-S8-C9 -163°; hydrogen bond N4-H···O10 2.11 Å	2.41
5	C1-C2-N4-C5 173°; C2-N4-C5-C6 -86°; N4-C5-C7-S8 65°; C5-C7-S8-C9 86°; hydrogen bond N4-H···O10 2.11 Å	3.79